Distorted molecules: calculated positions (Å), relaxed positions (Å), forces (eV/Å, ±0.009) and work on the way back, half of force times distance (eV); atoms in the order of the SMILES, hydrogens last

N=CCl

{"atoms": ["N", "C", "Cl", "H", "H"],
 "positions": [[0.624, 0.563, -0.624], [0.061, -0.377, 0.015], [-1.373, -0.26, 1.032], [0.133, 1.46, -0.449], [0.486, -1.362, -0.018]],
 "relaxed_positions": [[0.62, 0.582, -0.591], [0.094, -0.376, 0.02], [-1.329, -0.282, 1.037], [0.128, 1.459, -0.437], [0.485, -1.383, -0.03]],
 "forces": [[-1.006, 0.155, 0.85], [0.456, 0.814, -0.405], [0.36, 0.011, -0.254], [0.334, -0.557, -0.275], [-0.144, -0.425, 0.083]],
 "work": [[0.018], [0.007], [0.007], [-0.002], [0.004]]}

Sum of the work: 0.033 eV. Energy above the relaxed shape: 0.033 eV

CC#Cc1nccc(C(C)C)n1

{"atoms": ["C", "C", "C", "C", "N", "C", "C", "C", "C", "C", "C", "N", "H", "H", "H", "H", "H", "H", "H", "H", "H", "H", "H", "H"],
 "positions": [[1.853, 1.692, 4.247], [1.182, 1.595, 2.979], [0.506, 1.373, 1.898], [-0.178, 1.073, 0.71], [-0.819, 2.221, 0.124], [-1.487, 2.091, -0.873], [-1.592, 1.017, -1.463], [-0.762, -0.041, -1.012], [-0.521, -1.385, -1.765], [-0.934, -2.55, -0.869], [1.094, -1.67, -2.178], [0.07, 0.167, 0.169], [1.968, 2.791, 4.509], [2.762, 1.189, 4.158], [1.238, 1.145, 5.18], [-1.981, 2.847, -1.251], [-1.99, 0.915, -2.546], [-1.039, -1.344, -2.814], [-0.858, -3.529, -1.456], [-0.369, -2.669, 0.014], [-1.991, -2.436, -0.654], [1.077, -2.592, -2.783], [1.382, -0.805, -2.889], [1.532, -1.619, -1.27]],
 "relaxed_positions": [[1.833, 1.694, 4.251], [1.129, 1.53, 2.987], [0.545, 1.395, 1.94], [-0.151, 1.245, 0.693], [-0.883, 2.291, 0.283], [-1.518, 2.125, -0.877], [-1.434, 0.958, -1.618], [-0.649, -0.068, -1.104], [-0.475, -1.386, -1.814], [-1.0, -2.526, -0.944], [0.993, -1.603, -2.169], [-0.004, 0.077, 0.058], [1.952, 2.75, 4.489], [2.819, 1.236, 4.206], [1.276, 1.223, 5.06], [-2.113, 2.964, -1.218], [-1.959, 0.848, -2.555], [-1.063, -1.341, -2.734], [-0.88, -3.478, -1.458], [-0.444, -2.562, -0.008], [-2.055, -2.392, -0.709], [1.118, -2.553, -2.689], [1.368, -0.807, -2.811], [1.593, -1.621, -1.26]],
 "forces": [[-2.502, 0.83, 2.757], [-4.353, -1.558, -5.811], [4.131, 1.942, 7.766], [-4.282, 22.055, 9.296], [3.519, 1.593, 8.566], [-0.934, 5.353, 1.362], [0.534, -13.332, -7.777], [1.358, -0.501, -0.917], [1.524, 0.591, -1.484], [-1.266, -1.281, -2.654], [-4.335, 2.476, -3.576], [1.966, -21.932, -14.495], [0.136, -1.447, -0.067], [1.718, -0.529, 0.217], [1.413, 1.47, -2.597], [-2.081, 4.511, -1.689], [0.127, -0.003, 2.199], [0.374, -0.189, 2.2], [0.022, 1.245, 0.732], [0.672, 0.268, 0.934], [-0.176, -0.118, 0.446], [0.348, 0.242, 0.814], [-0.091, -1.352, 1.325], [2.175, -0.335, 2.455]],
 "work": [[0.031], [0.143], [0.265], [1.76], [0.624], [0.103], [1.038], [0.126], [0.071], [0.126], [0.286], [1.719], [0.029], [0.042], [0.24], [0.373], [-0.008], [0.083], [0.031], [-0.021], [-0.009], [0.05], [0.054], [0.079]]}

Sum of the work: 7.234 eV. Energy above the relaxed shape: 6.593 eV

COCC#CCOC(C)=O

{"atoms": ["C", "O", "C", "C", "C", "C", "O", "C", "C", "O", "H", "H", "H", "H", "H", "H", "H", "H", "H", "H"],
 "positions": [[-2.611, -0.573, 0.75], [-2.14, -1.835, 0.665], [-1.73, -2.202, -0.792], [-0.608, -1.214, -1.135], [0.174, -0.445, -1.405], [1.28, 0.529, -1.551], [2.28, 0.616, -0.591], [1.652, 1.35, 0.322], [2.557, 1.403, 1.621], [0.532, 1.871, 0.263], [-3.086, -0.607, 1.908], [-1.929, 0.193, 0.571], [-3.54, -0.376, 0.112], [-1.403, -3.148, -0.77], [-2.522, -1.981, -1.324], [2.036, 0.055, -2.49], [0.776, 1.36, -2.134], [2.588, 0.626, 2.091], [2.276, 2.272, 2.332], [3.568, 1.753, 1.32]],
 "relaxed_positions": [[-2.668, -0.578, 0.802], [-2.14, -1.882, 0.636], [-1.726, -2.13, -0.686], [-0.625, -1.255, -1.106], [0.248, -0.472, -1.393], [1.309, 0.481, -1.694], [2.167, 0.692, -0.562], [1.619, 1.438, 0.423], [2.545, 1.532, 1.597], [0.528, 1.937, 0.344], [-2.993, -0.503, 1.835], [-1.914, 0.185, 0.598], [-3.525, -0.421, 0.14], [-1.413, -3.171, -0.717], [-2.564, -2.004, -1.382], [1.962, 0.099, -2.473], [0.883, 1.433, -2.006], [2.563, 0.57, 2.107], [2.186, 2.297, 2.276], [3.557, 1.752, 1.266]],
 "forces": [[-4.895, 0.038, 3.11], [1.586, -2.946, -2.817], [3.767, 5.337, 4.966], [-8.254, -8.165, 2.131], [8.023, 6.858, -1.023], [0.795, -3.523, -8.491], [-2.358, 1.421, 0.457], [-0.133, 1.932, 5.32], [-0.504, 11.438, -5.302], [2.579, -1.372, -0.499], [1.45, 0.858, -2.912], [1.371, 1.302, 0.036], [1.051, -0.322, 0.445], [0.895, -3.351, 0.057], [-3.958, 0.576, -2.965], [-2.414, 1.032, 2.135], [1.409, 0.165, 1.72], [0.3, -8.953, 4.973], [-0.249, -1.55, -1.276], [-0.458, -0.775, -0.065]],
 "work": [[0.22], [0.11], [0.463], [0.268], [0.198], [0.703], [0.194], [0.356], [0.804], [-0.071], [0.218], [0.006], [0.021], [0.036], [0.162], [0.13], [0.191], [0.287], [0.028], [0.005]]}

Sum of the work: 4.330 eV. Energy above the relaxed shape: 4.300 eV

F/C=C/C=C/Cl

{"atoms": ["F", "C", "C", "C", "C", "Cl", "H", "H", "H", "H"],
 "positions": [[-2.514, -1.48, -0.508], [-1.713, -0.511, 0.079], [-0.444, -0.619, -0.396], [0.425, 0.523, 0.175], [1.724, 0.69, -0.21], [2.8, 1.649, 0.688], [-2.133, -0.233, 1.009], [-0.197, -1.043, -1.291], [0.207, 0.934, 1.177], [2.155, 0.191, -0.971]],
 "relaxed_positions": [[-2.565, -1.508, -0.491], [-1.72, -0.664, 0.113], [-0.483, -0.478, -0.342], [0.436, 0.434, 0.305], [1.68, 0.623, -0.14], [2.783, 1.703, 0.622], [-2.155, -0.179, 0.974], [-0.161, -1.025, -1.218], [0.098, 0.977, 1.179], [2.088, 0.117, -1.002]],
 "forces": [[-0.532, 0.813, 0.448], [0.842, -4.088, -2.195], [-0.575, 5.938, 3.783], [1.642, -2.156, 0.119], [-2.997, 0.843, 2.416], [0.383, 0.506, 0.209], [-0.012, 0.96, 0.545], [0.462, -1.367, -1.923], [-0.488, -0.034, -0.864], [1.274, -1.414, -2.538]],
 "work": [[0.006], [0.272], [0.532], [0.113], [0.122], [0.004], [0.017], [-0.074], [0.025], [0.049]]}

Sum of the work: 1.065 eV. Energy above the relaxed shape: 1.080 eV